A relaxed molecule: computed positions (Å); atoms in the order of the SMILES, hydrogens last

# ClC(Cl)Br

Angles: Cl1–C2–Cl3 111°, Cl1–C2–Br4 111°, Cl3–C2–Br4 111°

5
ClC(Cl)Br
Cl 1.607 -0.563 0.368
C 0.038 0.089 -0.076
Cl -0.609 1.114 1.194
Br -1.197 -1.326 -0.517
H 0.160 0.688 -0.967